**Calculated bond strengths (gas phase, 298.15 K, machine-learned potential, ±0.6 kcal/mol)**

CCc1cc2c(C#N)c(C(N)=O)ccc2cc1C(=O)O:

bond: radicals formed | bond dissociation enthalpy (kcal/mol)
- C-C: CCc1cc2[c]c(C(N)=O)ccc2cc1C(=O)O + [C]#N | 131.1
- C-H: CCc1cc2c(C#N)c(C(N)=O)[c]cc2cc1C(=O)O + [H] | 115.8
- C-H: CCc1cc2c(C#N)c(C(N)=O)ccc2[c]c1C(=O)O + [H] | 114.0
- C-H: CCc1cc2c(C#N)c(C(N)=O)c[c]c2cc1C(=O)O + [H] | 113.6
- C-H: CCc1[c]c2c(C#N)c(C(N)=O)ccc2cc1C(=O)O + [H] | 113.4
- N-H: CCc1cc2c(C#N)c(C([NH])=O)ccc2cc1C(=O)O + [H] | 112.7
- O-H: CCc1cc2c(C#N)c(C(N)=O)ccc2cc1C([O])=O + [H] | 108.9
- C-O: CCc1cc2c(C#N)c(C(N)=O)ccc2cc1[C]=O + [OH] | 108.0
- C-C: CCc1[c]cc2ccc(C(N)=O)c(C#N)c2c1 + O=[C]O | 103.8
- C-C: [CH2]C + N#Cc1c(C(N)=O)ccc2cc(C(=O)O)[c]cc12 | 102.4
- C-H: [CH2]Cc1cc2c(C#N)c(C(N)=O)ccc2cc1C(=O)O + [H] | 101.8
- C-C: CCc1cc2c(C#N)[c]ccc2cc1C(=O)O + N[C]=O | 100.6
- C-N: CCc1cc2c(C#N)c([C]=O)ccc2cc1C(=O)O + [NH2] | 99.5
- C-H: C[CH]c1cc2c(C#N)c(C(N)=O)ccc2cc1C(=O)O + [H] | 86.7
- C-C: [CH3] + [CH2]c1cc2c(C#N)c(C(N)=O)ccc2cc1C(=O)O | 77.1

C#CCOC(=O)CC#C:

- C-H: [C]#CCOC(=O)CC#C + [H] | 133.8
- C-H: [C]#CCC(=O)OCC#C + [H] | 133.8
- C-C: [C]#C + C#CCC(=O)O[CH2] | 121.2
- C-C: C#CCOC([CH2])=O + [C]#C | 118.5
- C-O: C#CC[O] + C#CC[C]=O | 99.7
- C-H: C#C[CH]OC(=O)CC#C + [H] | 87.7
- C-H: C#C[CH]C(=O)OCC#C + [H] | 85.9
- C-C: C#CCO[C]=O + C#C[CH2] | 80.2
- C-O: C#C[CH2] + C#CCC([O])=O | 74.7

NCc1cc[nH]n1:

- C-H: NCc1[c]c[nH]n1 + [H] | 120.7
- C-H: NCc1c[c][nH]n1 + [H] | 118.9
- N-H: NCC1=N[N]C=C1 + [H] | 105.6
- C-C: [CH2]N + [c]1cc[nH]n1 | 101.1
- N-H: [NH]Cc1cc[nH]n1 + [H] | 100.1
- C-H: N[CH]c1cc[nH]n1 + [H] | 81.2
- C-N: [NH2] + [CH2]c1cc[nH]n1 | 75.3

O=C(O)c1cccc2cc(C3CC3)[nH]c12:

- C-C: O=C(O)c1cccc2c[c][nH]c12 + [CH]1CC1 | 120.6
- C-H: O=C(O)c1cccc2[c]c(C3CC3)[nH]c12 + [H] | 120.0
- C-H: O=C(O)c1[c]ccc2cc(C3CC3)[nH]c12 + [H] | 114.1
- C-H: O=C(O)c1c[c]cc2cc(C3CC3)[nH]c12 + [H] | 113.3
- C-H: O=C(O)c1cc[c]c2cc(C3CC3)[nH]c12 + [H] | 112.9
- C-C: O=[C]O + [c]1cccc2cc(C3CC3)[nH]c12 | 112.6
- O-H: [O]C(=O)c1cccc2cc(C3CC3)[nH]c12 + [H] | 111.0
- C-O: O=[C]c1cccc2cc(C3CC3)[nH]c12 + [OH] | 110.1
- C-H: O=C(O)c1cccc2cc(C3[CH]C3)[nH]c12 + [H] | 108.4
- N-H: O=C(O)c1cccc2c1[N]C(C1CC1)=C2 + [H] | 97.9
- C-H: O=C(O)c1cccc2cc([C]3CC3)[nH]c12 + [H] | 95.4

O=[N+]([O-])CNc1cccc(C(F)(F)F)c1:

- C-F: O=[N+]([O-])CNc1cccc([C](F)F)c1 + [F] | 119.0
- C-H: O=[N+]([O-])CNc1cc[c]c(C(F)(F)F)c1 + [H] | 115.3
- C-H: O=[N+]([O-])CNc1[c]c(C(F)(F)F)ccc1 + [H] | 114.1
- C-H: O=[N+]([O-])CNc1c[c]cc(C(F)(F)F)c1 + [H] | 113.5
- C-H: O=[N+]([O-])CNc1[c]ccc(C(F)(F)F)c1 + [H] | 112.9
- C-C: O=[N+]([O-])CNc1c[c]ccc1 + F[C](F)F | 110.3
- C-N: [NH]C[N+](=O)[O-] + FC(F)(F)c1c[c]ccc1 | 101.9
- N-H: O=[N+]([O-])C[N]c1cccc(C(F)(F)F)c1 + [H] | 94.1
- C-H: O=[N+]([O-])[CH]Nc1cccc(C(F)(F)F)c1 + [H] | 83.9
- C-N: [CH2][N+](=O)[O-] + [NH]c1cccc(C(F)(F)F)c1 | 76.6
- C-N: O=[N+][O-] + [CH2]Nc1cccc(C(F)(F)F)c1 | 54.2

CNc1ccc(F)c2cnnnc12:

- C-F: CNc1cc[c]c2cnnnc12 + [F] | 125.2
- C-H: CNc1c[c]c(F)c2cnnnc12 + [H] | 114.7
- C-H: CNc1[c]cc(F)c2cnnnc12 + [H] | 114.0
- C-N: C[NH] + Fc1cc[c]c2nnncc12 | 108.3
- C-H: CNc1ccc(F)c2[c]nnnc12 + [H] | 106.2
- N-H: C[N]c1ccc(F)c2cnnnc12 + [H] | 93.6
- C-H: [CH2]Nc1ccc(F)c2cnnnc12 + [H] | 90.6
- C-N: [CH3] + [NH]c1ccc(F)c2cnnnc12 | 73.7

CCOCCONC1CCCCS1:

- C-H: [CH2]COCCONC1CCCCS1 + [H] | 101.7
- C-H: CCOCCONC1[CH]CCCS1 + [H] | 100.1
- C-H: CCOCCONC1C[CH]CCS1 + [H] | 99.3
- C-H: CCOCCONC1CC[CH]CS1 + [H] | 97.5
- C-H: CCOC[CH]ONC1CCCCS1 + [H] | 95.6
- C-H: CCOCCONC1CCC[CH]S1 + [H] | 94.4
- C-H: C[CH]OCCONC1CCCCS1 + [H] | 94.3
- C-H: CCO[CH]CONC1CCCCS1 + [H] | 93.4
- C-H: CCOCCON[C]1CCCCS1 + [H] | 91.7
- C-C: [CH3] + [CH2]OCCONC1CCCCS1 | 86.0
- C-O: [CH2]C + [O]CCONC1CCCCS1 | 84.8
- C-O: CC[O] + [CH2]CONC1CCCCS1 | 84.2
- C-C: [CH2]OCC + [CH2]ONC1CCCCS1 | 81.9
- N-H: CCOCCO[N]C1CCCCS1 + [H] | 80.0
- C-N: CCOCCO[NH] + [CH]1CCCCS1 | 62.9
- C-O: [CH2]COCC + [O]NC1CCCCS1 | 55.1
- N-O: CCOCC[O] + [NH]C1CCCCS1 | 53.2